**Computed geometry (gas phase, Å, at the energy minimum)**

24
C9H10N3OP
N 0.67 -3.40 2.52
C -1.97 3.05 -1.87
N -0.16 0.13 0.30
H -2.80 0.76 0.05
H 2.67 0.73 1.89
H 1.00 -3.75 -0.60
C 1.19 -0.21 0.49
N -2.57 1.73 0.23
H 2.10 -0.33 -2.45
P 2.03 -1.55 -0.37
C 1.52 -1.17 -2.09
H -1.42 2.92 1.48
H 1.73 -2.03 -2.72
H -2.11 1.49 2.24
C -0.36 1.12 1.10
C 0.74 -2.86 -0.03
H -1.74 3.62 -2.74
O 0.73 1.49 1.82
C -1.63 1.86 1.33
C 1.70 0.62 1.43
C -2.24 2.40 -0.90
H 0.46 -0.92 -2.14
H -0.23 -2.50 -0.36
C 0.69 -3.19 1.38
SMILES: C#CNCc1nc([P@](C)CC#N)co1

20
C7H10BrNO
H -1.18 1.51 -0.45
H 2.38 -1.58 0.48
C 1.77 0.46 0.87
C 1.84 -0.77 0.00
C 0.85 1.47 0.22
C 0.48 -1.32 -0.39
C -3.03 -0.36 -0.49
H 1.20 1.68 -0.79
H 2.36 -0.53 -0.93
H -3.12 0.63 -0.10
H -3.93 -0.87 -0.78
H 0.83 2.40 0.78
C -0.56 0.89 0.19
Br 3.56 1.21 1.09
H 1.45 0.23 1.88
O 0.38 -2.48 -0.76
H -1.80 -2.00 -1.03
N -0.61 -0.47 -0.33
C -1.86 -1.00 -0.64
H -1.00 0.91 1.19
SMILES: C=CN1CC[C@H](Br)CC1=O

20
C6H9BN2O2
H -2.28 3.10 -0.86
H 0.51 -2.71 3.05
H 1.81 -1.71 3.89
C 1.29 -1.97 2.98
O -1.00 1.97 -3.52
C 1.62 -1.42 1.81
B -1.33 2.11 -2.21
C 0.93 -1.73 0.52
H 0.49 -0.42 -2.20
O -2.14 3.13 -1.81
C 0.20 -0.54 -0.02
H 0.24 -2.56 0.66
H 2.41 -0.67 1.77
C 0.06 -0.03 -1.30
N -0.53 0.27 0.78
H 1.66 -2.04 -0.23
H -1.40 2.66 -4.06
N -1.13 1.27 0.12
C -0.79 1.09 -1.16
H -0.62 0.20 1.78
SMILES: C=CCc1cc(B(O)O)n[nH]1

26
C10H14O2
H 1.93 -1.52 -2.80
C 0.56 -0.96 -1.25
H 2.64 -1.49 -1.16
O 1.42 -3.13 -1.58
H -0.23 2.41 -1.15
H -2.26 -0.28 0.20
C 0.77 0.53 -1.42
C -1.70 0.27 0.94
H 0.76 2.58 1.15
C -1.20 0.78 3.25
C -0.43 1.35 -0.95
C 0.01 1.88 1.47
H 0.96 0.74 -2.47
H 0.41 -1.20 -0.19
C -1.94 0.08 2.30
H -2.70 -0.62 2.61
H 1.66 0.82 -0.85
H -0.61 -2.29 -2.00
H -1.39 0.63 4.30
H 2.07 -3.66 -2.04
C -0.23 1.68 2.83
C -0.72 1.17 0.51
O -0.60 -1.33 -1.98
H 0.34 2.24 3.56
C 1.75 -1.75 -1.74
H -1.30 1.07 -1.54
SMILES: OC[C@H](O)CCc1ccccc1

22
C6H14N2
H -1.91 0.37 0.20
C -0.37 2.42 1.11
H -1.14 2.78 0.43
H 0.23 -2.71 -2.33
H 1.37 -0.52 -2.06
H 1.53 1.58 -0.73
C 0.06 1.01 0.75
N -0.16 -1.35 -0.95
H -0.77 2.46 2.13
C 0.65 0.95 -0.66
H 0.47 3.12 1.05
C -1.10 0.03 0.84
N 0.14 -2.69 -1.32
H 0.84 0.69 1.45
H -1.53 -2.06 0.43
C -0.68 -1.37 0.41
H 1.05 -2.95 -0.93
H -1.48 -0.01 1.87
H -0.09 1.33 -1.37
H 1.81 -0.85 -0.38
C 1.00 -0.48 -1.04
H 0.08 -1.76 1.11
SMILES: CC1CCN(N)CC1

38
C11H18N4O3S2
C 1.04 0.43 -0.08
H 1.11 1.44 -0.50
H 0.74 -1.44 2.08
C 2.16 -0.38 -0.75
C -0.68 2.47 1.59
H -0.69 -0.64 -2.79
H 1.63 -0.47 3.25
C -0.28 -0.06 -0.71
H -3.70 -3.61 -3.53
C 1.52 -0.68 2.19
N -3.28 -3.02 -2.84
H 2.24 -1.38 -0.35
C 1.19 0.62 1.45
H -0.60 4.63 -0.43
H 3.28 1.18 1.33
H -1.51 2.89 2.15
H -0.18 1.03 -2.54
C -0.10 1.18 2.08
C -2.11 -3.15 -2.20
S -0.84 -1.68 -0.19
C 2.34 1.60 1.69
N -3.96 -1.92 -2.42
H 2.46 -1.10 1.84
O -1.02 4.25 0.34
H 0.10 1.32 3.15
C -2.09 -2.07 -1.35
H 2.46 1.78 2.76
N -0.26 3.08 0.56
H 3.12 0.13 -0.67
O 0.18 -2.67 -0.38
H -1.40 -3.94 -2.37
H -1.11 0.60 -0.44
S 1.70 -0.48 -2.51
O -1.48 -1.55 1.09
H -0.89 0.43 2.04
H 2.17 2.55 1.19
N -3.23 -1.35 -1.52
C -0.03 0.01 -2.22
SMILES: CC(C)(C/C=N/O)[C@H]1CSC[C@H]1S(=O)(=O)c1c[nH]nn1